Vibrations, computed (gas phase, harmonic)

**C=C[C@]1(Cl)C[C@@H](C)CCC[C@H](N)C1, C11H20ClN**

Frequencies (harmonic, cm-1): 68, 83, 97, 113, 148, 201, 208, 241, 264, 268, 302, 317, 334, 363, 384, 401, 408, 453, 459, 502, 510, 548, 625, 727, 758, 814, 838, 864, 897, 902, 922, 943, 948, 977, 984, 1008, 1024, 1043, 1061, 1075, 1097, 1124, 1147, 1155, 1176, 1197, 1222, 1250, 1262, 1277, 1288, 1306, 1332, 1336, 1338, 1350, 1376, 1393, 1400, 1407, 1412, 1415, 1431, 1455, 1482, 1488, 1494, 1499, 1506, 1507, 1518, 1660, 1686, 2980, 3010, 3022, 3026, 3032, 3041, 3053, 3054, 3059, 3067, 3073, 3097, 3102, 3109, 3111, 3151, 3163, 3247, 3491, 3578
Zero-point energy: 186.6 kcal/mol
Entropy at 298.15 K (vibrations below 60 cm^-1 counted as 60): 481.7 J/(mol K)
Rotational constants (GHz): 0.720, 0.652, 0.455

**O=CC1=CCC1, C5H6O**

Frequencies (harmonic, cm-1): 122, 184, 246, 372, 525, 732, 733, 873, 894, 924, 976, 1001, 1043, 1101, 1179, 1210, 1224, 1242, 1346, 1400, 1468, 1489, 1639, 1739, 2937, 3066, 3079, 3116, 3136, 3200
Zero-point energy: 60.3 kcal/mol
Entropy at 298.15 K (vibrations below 60 cm^-1 counted as 60): 316.6 J/(mol K)
Rotational constants (GHz): 10.569, 2.479, 2.060

**COC(=O)c1ccc2nc(CN)[nH]c2c1, C10H11N3O2**

Frequencies (harmonic, cm-1): 41, 71, 75, 111, 133, 162, 181, 206, 252, 285, 296, 320, 350, 386, 435, 479, 520, 562, 602, 604, 672, 692, 712, 760, 792, 821, 848, 851, 872, 912, 939, 978, 984, 1012, 1025, 1080, 1119, 1145, 1178, 1186, 1197, 1225, 1246, 1290, 1304, 1315, 1332, 1381, 1408, 1457, 1478, 1487, 1496, 1505, 1509, 1531, 1586, 1625, 1667, 1676, 1769, 3043, 3065, 3085, 3147, 3177, 3206, 3209, 3225, 3515, 3603, 3657
Zero-point energy: 130.2 kcal/mol
Entropy at 298.15 K (vibrations below 60 cm^-1 counted as 60): 480.4 J/(mol K)
Rotational constants (GHz): 2.025, 0.267, 0.237

**NC(=O)/C(=C/Br)C1CC1, C6H8BrNO**

Frequencies (harmonic, cm-1): 48, 92, 130, 158, 192, 252, 264, 279, 370, 458, 521, 585, 612, 697, 762, 792, 814, 832, 889, 914, 951, 1053, 1065, 1093, 1101, 1132, 1141, 1208, 1225, 1281, 1368, 1410, 1474, 1515, 1614, 1644, 1754, 3139, 3144, 3157, 3230, 3231, 3251, 3608, 3748
Zero-point energy: 83.2 kcal/mol
Entropy at 298.15 K (vibrations below 60 cm^-1 counted as 60): 411.6 J/(mol K)
Rotational constants (GHz): 1.730, 0.723, 0.529

**NC(=O)/C(=C\Br)C1CC1, C6H8BrNO**

Frequencies (harmonic, cm-1): 39, 59, 119, 157, 167, 264, 265, 376, 392, 421, 484, 573, 622, 687, 759, 785, 807, 830, 849, 908, 949, 1053, 1061, 1087, 1114, 1136, 1160, 1201, 1231, 1262, 1385, 1428, 1473, 1515, 1630, 1655, 1755, 3148, 3154, 3184, 3228, 3235, 3248, 3587, 3722
Zero-point energy: 83.1 kcal/mol
Entropy at 298.15 K (vibrations below 60 cm^-1 counted as 60): 415.4 J/(mol K)
Rotational constants (GHz): 1.664, 0.706, 0.541

**CN(C)[C@]1(S[C@H]2CCCNc3nccnc32)CCCCN1, C15H25N5S**

Frequencies (harmonic, cm-1): 24, 34, 67, 88, 91, 112, 126, 143, 172, 201, 218, 242, 249, 251, 276, 307, 314, 323, 351, 370, 378, 382, 396, 423, 464, 475, 483, 500, 504, 556, 567, 569, 596, 618, 647, 706, 724, 751, 781, 821, 823, 844, 856, 861, 872, 880, 922, 927, 948, 961, 970, 974, 993, 997, 1069, 1072, 1072, 1089, 1098, 1102, 1115, 1123, 1146, 1147, 1161, 1164, 1181, 1197, 1203, 1219, 1227, 1232, 1264, 1273, 1280, 1302, 1311, 1314, 1321, 1325, 1352, 1368, 1382, 1384, 1390, 1394, 1396, 1408, 1441, 1459, 1468, 1469, 1473, 1480, 1487, 1487, 1489, 1494, 1499, 1501, 1506, 1507, 1519, 1521, 1522, 1590, 1620, 2940, 2982, 2988, 3011, 3018, 3030, 3039, 3039, 3049, 3072, 3076, 3080, 3085, 3087, 3088, 3090, 3095, 3097, 3103, 3142, 3150, 3179, 3198, 3486, 3566
Zero-point energy: 252.2 kcal/mol
Entropy at 298.15 K (vibrations below 60 cm^-1 counted as 60): 590.0 J/(mol K)
Rotational constants (GHz): 0.429, 0.248, 0.205